**Conformers of C=C[C@@H](Br)CC[N+](=O)[O-], computed (gas phase, atoms numbered as in the SMILES, hydrogens last, ±0.1 kcal/mol)**

| conformer | shape | relative energy (kcal/mol) |
| --- | --- | --- |
| 1 | C1-C2-C3-Br4 116°; C2-C3-C5-C6 175°; C3-C5-C6-N7 -65°; C5-C6-N7-O8 -74° | 0.00 |
| 2 | C1-C2-C3-Br4 118°; C2-C3-C5-C6 67°; C3-C5-C6-N7 -74°; C5-C6-N7-O8 -41° | 0.51 |
| 3 | C1-C2-C3-Br4 115°; C2-C3-C5-C6 178°; C3-C5-C6-N7 -175°; C5-C6-N7-O8 89° | 0.66 |
| 4 | C1-C2-C3-Br4 116°; C2-C3-C5-C6 63°; C3-C5-C6-N7 178°; C5-C6-N7-O8 87° | 1.02 |
| 5 | C1-C2-C3-Br4 -120°; C2-C3-C5-C6 177°; C3-C5-C6-N7 -175°; C5-C6-N7-O8 89° | 1.23 |